Acidities, calculated (gas phase, 298.15 K, machine-learned potential, ±0.6 kcal/mol)

COc1cccc(C(=O)NCc2ccccc2)c1:

| ion formed | atom | deprotonation enthalpy (kcal/mol) |
| --- | --- | --- |
| COc1cccc(C(=O)[N-]Cc2ccccc2)c1 | N | 348.6 |

CS(=O)(=O)CNC(=O)c1cccc(C(N)=O)c1:

| ion formed | atom | deprotonation enthalpy (kcal/mol) |
| --- | --- | --- |
| CS(=O)(=O)C[N-]C(=O)c1cccc(C(N)=O)c1 | N | 331.1 |
| CS(=O)(=O)CNC(=O)c1cccc(C([NH-])=O)c1 | N | 343.0 |
| [CH2-]S(=O)(=O)CNC(=O)c1cccc(C(N)=O)c1 | C | 348.4 |
| CS(=O)(=O)[CH-]NC(=O)c1cccc(C(N)=O)c1 | C | 354.4 |

CS(=O)(=O)CNC(=O)c1cccc(CN)c1:

| ion formed | atom | deprotonation enthalpy (kcal/mol) |
| --- | --- | --- |
| CS(=O)(=O)C[N-]C(=O)c1cccc(CN)c1 | N | 335.8 |
| [CH2-]S(=O)(=O)CNC(=O)c1cccc(CN)c1 | C | 357.5 |
| CS(=O)(=O)[CH-]NC(=O)c1cccc(CN)c1 | C | 358.4 |
| CS(=O)(=O)CNC(=O)c1cccc(C[NH-])c1 | N | 379.2 |

CS(=O)(=O)CNC(=O)c1cccc(F)c1:

| ion formed | atom | deprotonation enthalpy (kcal/mol) |
| --- | --- | --- |
| CS(=O)(=O)C[N-]C(=O)c1cccc(F)c1 | N | 333.2 |
| [CH2-]S(=O)(=O)CNC(=O)c1cccc(F)c1 | C | 356.6 |
| CS(=O)(=O)[CH-]NC(=O)c1cccc(F)c1 | C | 356.7 |

CS(=O)(=O)CNC(=O)c1cccc(S)c1:

| ion formed | atom | deprotonation enthalpy (kcal/mol) |
| --- | --- | --- |
| CS(=O)(=O)CNC(=O)c1cccc([S-])c1 | S | 327.9 |
| CS(=O)(=O)C[N-]C(=O)c1cccc(S)c1 | N | 333.8 |
| [CH2-]S(=O)(=O)CNC(=O)c1cccc(S)c1 | C | 356.9 |
| CS(=O)(=O)[CH-]NC(=O)c1cccc(S)c1 | C | 357.0 |

CS(=O)(=O)c1cccc(C(=O)NCBr)c1:

| ion formed | atom | deprotonation enthalpy (kcal/mol) |
| --- | --- | --- |
| CS(=O)(=O)c1cccc(C(=O)[N-]CBr)c1 | N | 331.7 |
| [CH2-]S(=O)(=O)c1cccc(C(=O)NCBr)c1 | C | 355.0 |